**Geometry and vibrations of CP(C)[C@H]([C@@H]1C[C@H](C(N)=O)N[C@@H]1C=O)C(F)(F)F, C10H16F3N2O2P, calculated (gas phase, Å, at the energy minimum)**

34
CP(C)[C@H]([C@@H]1C[C@H](C(N)=O)N[C@@H]1C=O)C(F)(F)F
N -0.8555 -0.2148 -2.4144
H -1.6332 -1.3311 0.1065
H 1.6824 3.1090 0.8692
H -2.5144 0.1605 0.4325
C -1.7539 -0.2893 -0.1957
C -0.2643 0.8594 2.3151
H 3.3434 2.7793 1.3502
H -0.8280 0.5263 -3.0970
H 4.1376 0.0620 2.1105
N -2.5659 -2.2776 -2.8579
O -4.2196 -1.3480 -1.6099
H 1.3427 -1.7578 -2.3566
F -0.5758 2.1474 2.0992
H 2.0277 2.5486 2.5168
C -2.1348 -0.2017 -1.6786
C 0.4324 0.2269 1.1314
H -3.1310 -3.0667 -3.1088
C -0.3976 0.4201 -0.1490
C 0.8950 -1.4552 -1.3923
C 3.0757 -0.1740 2.1781
H -2.6782 0.7274 -1.8598
H 2.9608 -1.2442 2.0093
H 0.4872 -0.8398 1.3521
F 0.4786 0.8197 3.4304
H -0.5672 1.4927 -0.2889
H 2.7158 0.0788 3.1723
H -1.6306 -2.1645 -3.2032
F -1.4139 0.2347 2.6130
P 2.2141 0.7327 0.8403
H 1.0060 0.6044 -1.8327
C -3.0860 -1.3280 -2.0528
C 0.2502 -0.0802 -1.4480
C 2.3103 2.4536 1.4704
O 0.8900 -2.2105 -0.4517

Harmonic vibrations (cm^-1): 19, 33, 49, 54, 72, 78, 84, 112, 155, 168, 188, 201, 209, 219, 227, 258, 281, 290, 292, 321, 335, 367, 380, 407, 460, 533, 534, 549, 614, 642, 653, 682, 686, 726, 734, 750, 777, 814, 832, 843, 863, 890, 894, 934, 969, 973, 989, 1011, 1038, 1050, 1092, 1105, 1128, 1145, 1148, 1178, 1200, 1232, 1268, 1279, 1293, 1310, 1323, 1337, 1339, 1349, 1359, 1370, 1394, 1400, 1419, 1454, 1465, 1476, 1480, 1485, 1502, 1592, 1766, 1782, 2927, 3024, 3040, 3042, 3054, 3069, 3080, 3092, 3124, 3126, 3140, 3146, 3164, 3578, 3596, 3742
Zero-point energy: 699 kJ/mol
Entropy at 298.15 K (vibrations below 60 cm^-1 counted as 60): 603.3 J/(mol K)
Rotational constants (GHz): 0.639, 0.250, 0.212